Conformers of C(C[C@@H]1CCSCS1)C[C@H]1CCC[C@@H]2COCN[C@H]12, calculated (isolated molecules, atoms numbered as in the SMILES, hydrogens last, machine-learned potential, ±0.1 kcal/mol):

conformer  shape                                                                        energy above the lowest (kcal/mol)
1          C9-C1-C2-C3 -64°; C1-C2-C3-C4 -140°; C2-C1-C9-C10 88°; C1-C9-C10-C11 69°     0.00
2          C9-C1-C2-C3 177°; C1-C2-C3-C4 -179°; C2-C1-C9-C10 175°; C1-C9-C10-C11 67°    3.10
3          C9-C1-C2-C3 -180°; C1-C2-C3-C4 -169°; C2-C1-C9-C10 179°; C1-C9-C10-C11 159°  3.30
4          C9-C1-C2-C3 -58°; C1-C2-C3-C4 -65°; C2-C1-C9-C10 -176°; C1-C9-C10-C11 72°    4.38